A distorted molecule: calculated positions (Å) and forces (kJ/mol/Å, ±0.9); atoms in the order of the SMILES, hydrogens last

**C#C/C=C/CN(C)C**

Energy above the relaxed shape: 558.1 kJ/mol

{"atoms": ["C", "C", "C", "C", "C", "N", "C", "C", "H", "H", "H", "H", "H", "H", "H", "H", "H", "H", "H"],
 "positions": [[-1.778, -3.985, -0.344], [-1.837, -2.854, -0.104], [-1.248, -1.571, 0.29], [-0.143, -0.938, 0.516], [0.151, 0.315, 0.824], [0.987, 1.17, 0.0], [0.644, 1.179, -1.352], [1.423, 2.256, 0.547], [-2.043, -5.112, -0.726], [-2.349, -0.798, 0.289], [0.649, -1.804, 0.454], [-0.805, 1.031, 0.792], [0.397, 0.512, 1.96], [-0.1, 1.743, -1.347], [1.371, 1.529, -1.984], [0.273, 0.157, -1.767], [0.797, 3.022, 0.52], [1.883, 2.094, 1.394], [2.287, 2.617, -0.174]],
 "forces": [[-164.2, -1013.2, -296.8], [331.8, 692.8, 228.0], [-880.6, 218.1, -106.6], [258.0, -917.3, -174.7], [-122.6, 1007.6, 350.4], [72.8, -887.7, -86.5], [227.7, -629.8, -12.7], [482.8, 328.5, -394.4], [93.8, 354.0, 130.1], [313.4, -157.6, 20.3], [-30.8, 202.5, 23.5], [29.4, -183.6, 37.6], [22.1, -73.8, -199.8], [-682.4, 509.0, -132.4], [197.9, 83.0, -123.5], [84.0, 150.5, 94.9], [-314.0, 377.3, 58.3], [189.1, -46.8, 453.6], [-108.3, -13.5, 130.8]]}

Bond to hydrogen, length, relaxed length, force on H away from its neighbour:
C1–H9 1.219 1.061 -388.4
C3–H10 1.345 1.084 -347.1
C4–H11 1.175 1.085 -171.2
C5–H12 1.195 1.104 -134.6
C5–H13 1.179 1.093 -200.2
C7–H14 0.934 1.102 850.6
C7–H15 1.025 1.088 244.9
C7–H16 1.164 1.088 -192.8
C8–H17 0.990 1.102 489.1
C8–H18 0.977 1.089 489.9
C8–H19 1.182 1.089 -163.1